Calculated bond lengths and angles (isolated molecules, atoms numbered as in the SMILES, hydrogens last)

**C1=CC[C@@H](c2ccco2)CC1**

| bond | length (Å) |
| --- | --- |
| C1=C2 | 1.334 |
| C2-C3 | 1.501 |
| C3-C4 | 1.533 |
| C4-C5 | 1.487 |
| C5:C6 | 1.358 |
| C6:C7 | 1.434 |
| C7:C8 | 1.353 |
| C8:O9 | 1.361 |
| C4-C10 | 1.525 |
| C10-C11 | 1.525 |
| C11-C1 | 1.501 |
| O9:C5 | 1.365 |
| C1-H12 | 1.083 |
| C2-H13 | 1.083 |
| C3-H14 | 1.095 |
| C3-H15 | 1.091 |
| C4-H16 | 1.096 |
| C6-H17 | 1.075 |
| C7-H18 | 1.075 |
| C8-H19 | 1.074 |
| C10-H20 | 1.091 |
| C10-H21 | 1.093 |
| C11-H22 | 1.094 |
| C11-H23 | 1.092 |

| angle | value (degrees) |
| --- | --- |
| C2-C1-C11 | 123.2 |
| C1-C2-C3 | 123.4 |
| C2-C3-C4 | 111.6 |
| C3-C4-C5 | 111.1 |
| C3-C4-C10 | 109.7 |
| C5-C4-C10 | 111.7 |
| C4-C5-C6 | 133.9 |
| C4-C5-O9 | 116.2 |
| C6-C5-O9 | 109.8 |
| C5-C6-C7 | 106.5 |
| C6-C7-C8 | 106.0 |
| C7-C8-O9 | 110.6 |
| C8-O9-C5 | 107.1 |
| C4-C10-C11 | 110.4 |

**C#CCBCF**

| bond | length (Å) |
| --- | --- |
| C1#C2 | 1.206 |
| C2-C3 | 1.458 |
| C3-B4 | 1.569 |
| B4-C5 | 1.554 |
| C5-F6 | 1.392 |
| C1-H7 | 1.061 |
| C3-H8 | 1.095 |
| C3-H9 | 1.095 |
| B4-H10 | 1.189 |
| C5-H11 | 1.096 |
| C5-H12 | 1.096 |

| angle | value (degrees) |
| --- | --- |
| C1-C2-C3 | 177.7 |
| C2-C3-B4 | 116.3 |
| C3-B4-C5 | 120.3 |
| B4-C5-F6 | 114.4 |

**C#Cc1c(CC(N)N)ncc([N+](=O)[O-])c1C(=O)O**

| bond | length (Å) |
| --- | --- |
| C1#C2 | 1.207 |
| C2-C3 | 1.428 |
| C3:C4 | 1.408 |
| C4-C5 | 1.496 |
| C5-C6 | 1.529 |
| C6-N7 | 1.456 |
| C6-N8 | 1.456 |
| C4:N9 | 1.335 |
| N9:C10 | 1.329 |
| C10:C11 | 1.386 |
| C11-N12 | 1.462 |
| N12=O13 | 1.220 |
| N12-O14 | 1.222 |
| C11:C15 | 1.386 |
| C15-C16 | 1.502 |
| C16=O17 | 1.198 |
| C16-O18 | 1.337 |
| C15:C3 | 1.397 |
| C1-H19 | 1.062 |
| C5-H20 | 1.087 |
| C5-H21 | 1.091 |
| C6-H22 | 1.090 |
| N7-H23 | 1.011 |
| N7-H24 | 1.013 |
| N8-H25 | 1.011 |
| N8-H26 | 1.013 |
| C10-H27 | 1.080 |
| O18-H28 | 0.966 |

| angle | value (degrees) |
| --- | --- |
| C1-C2-C3 | 178.8 |
| C2-C3-C4 | 121.1 |
| C2-C3-C15 | 119.8 |
| C4-C3-C15 | 119.1 |
| C3-C4-C5 | 122.0 |
| C3-C4-N9 | 122.3 |
| C5-C4-N9 | 115.7 |
| C4-C5-C6 | 111.1 |
| C5-C6-N7 | 107.9 |
| C5-C6-N8 | 108.6 |
| N7-C6-N8 | 118.1 |
| C4-N9-C10 | 118.7 |
| N9-C10-C11 | 122.3 |
| C10-C11-N12 | 118.6 |

**FC(F)c1ccc(-c2ccc(Cl)cc2)o1**

| bond | length (Å) |
| --- | --- |
| F1-C2 | 1.353 |
| C2-F3 | 1.360 |
| C2-C4 | 1.483 |
| C4:C5 | 1.354 |
| C5:C6 | 1.428 |
| C6:C7 | 1.364 |
| C7-C8 | 1.455 |
| C8:C9 | 1.397 |
| C9:C10 | 1.388 |
| C10:C11 | 1.388 |
| C11-Cl12 | 1.729 |
| C11:C13 | 1.390 |
| C13:C14 | 1.386 |
| C7:O15 | 1.365 |
| O15:C4 | 1.358 |
| C14:C8 | 1.398 |
| C2-H16 | 1.089 |
| C5-H17 | 1.075 |
| C6-H18 | 1.075 |
| C9-H19 | 1.080 |
| C10-H20 | 1.080 |
| C13-H21 | 1.080 |
| C14-H22 | 1.081 |

| angle | value (degrees) |
| --- | --- |
| F1-C2-F3 | 107.5 |
| F1-C2-C4 | 108.8 |
| F3-C2-C4 | 110.8 |
| C2-C4-C5 | 132.9 |
| C2-C4-O15 | 116.0 |
| C5-C4-O15 | 111.0 |
| C4-C5-C6 | 105.7 |
| C5-C6-C7 | 106.7 |
| C6-C7-C8 | 133.4 |
| C6-C7-O15 | 109.7 |
| C8-C7-O15 | 116.9 |
| C7-C8-C9 | 120.8 |
| C7-C8-C14 | 120.2 |
| C9-C8-C14 | 119.0 |